## Bonds broken and formed, computed (gas phase, 298.15 K, bond dissociation enthalpies in kJ/mol, from a machine-learned potential, ±2 kJ/mol)

C=NC(=O)CC#CC + S → CS + C#CCC(=O)N=C
Broken: C-C in C=NC(=O)CC#CC 528.0, S-H in S 380.5
Formed: C-S in CS 311.1, C-H in C#CCC(=O)N=C 559.4
ΔH = 908.5 - 870.5 = 38.0 kJ/mol